# Computed conformers (isolated molecules, atoms numbered as in the SMILES, hydrogens last, from a machine-learned potential, ±0.1 kcal/mol)

## CCN[C@H](OC#C[C@H]1CS1)[C@H]1CCC[C@@H](C)C1

conformer,shape,ΔE (kcal/mol)
1,C1-C2-N3-C4 -179°; C2-N3-C4-O5 -61°; N3-C4-O5-C6 -38°; N3-C4-C11-C12 -72°; C4 on C11 equatorial; C16 on C15 equatorial,0.00
2,C1-C2-N3-C4 -180°; C2-N3-C4-O5 -78°; N3-C4-O5-C6 -65°; N3-C4-C11-C12 169°; C4 on C11 equatorial; C16 on C15 equatorial,2.01
3,C1-C2-N3-C4 104°; C2-N3-C4-O5 58°; N3-C4-O5-C6 118°; N3-C4-C11-C12 175°; C4 on C11 equatorial; C16 on C15 equatorial,3.37
4,C1-C2-N3-C4 -180°; C2-N3-C4-O5 -146°; N3-C4-O5-C6 63°; N3-C4-C11-C12 63°; C4 on C11 equatorial; C16 on C15 equatorial,4.27

## CCN[C@H](OC#C[C@H]1CS1)[C@@H]1CCC[C@H](C)C1

conformer,shape,ΔE (kcal/mol)
1,C1-C2-N3-C4 -177°; C2-N3-C4-O5 -57°; N3-C4-O5-C6 -58°; N3-C4-C11-C12 -64°; C4 on C11 equatorial; C16 on C15 equatorial,0.00
2,C1-C2-N3-C4 -67°; C2-N3-C4-O5 -55°; N3-C4-O5-C6 -59°; N3-C4-C11-C12 -64°; C4 on C11 equatorial; C16 on C15 equatorial,0.74
3,C1-C2-N3-C4 -179°; C2-N3-C4-O5 -59°; N3-C4-O5-C6 -44°; N3-C4-C11-C12 179°; C4 on C11 equatorial; C16 on C15 equatorial,0.90
4,C1-C2-N3-C4 -74°; C2-N3-C4-O5 -64°; N3-C4-O5-C6 -33°; N3-C4-C11-C12 55°; C4 on C11 equatorial; C16 on C15 equatorial,1.85
5,C1-C2-N3-C4 -178°; C2-N3-C4-O5 -61°; N3-C4-O5-C6 119°; N3-C4-C11-C12 -60°; C4 on C11 equatorial; C16 on C15 equatorial,2.18

## CCN[C@H](OC#C[C@H]1CS1)[C@@H]1CCC[C@@H](C)C1

conformer,shape,ΔE (kcal/mol)
1,C1-C2-N3-C4 -176°; C2-N3-C4-O5 -57°; N3-C4-O5-C6 -57°; N3-C4-C11-C12 -62°; C4 on C11 axial; C16 on C15 equatorial,0.00
2,C1-C2-N3-C4 -179°; C2-N3-C4-O5 -61°; N3-C4-O5-C6 -37°; N3-C4-C11-C12 55°; C4 on C11 axial; C16 on C15 equatorial,2.70
3,C1-C2-N3-C4 -176°; C2-N3-C4-O5 -62°; N3-C4-O5-C6 158°; N3-C4-C11-C12 56°; C4 on C11 axial; C16 on C15 equatorial,3.74
4,C1-C2-N3-C4 -176°; C2-N3-C4-O5 -56°; N3-C4-O5-C6 -63°; N3-C4-C11-C12 -61°,3.74
5,C1-C2-N3-C4 -177°; C2-N3-C4-O5 -57°; N3-C4-O5-C6 -51°; N3-C4-C11-C12 -55°,5.41

## CCN[C@H](OC#C[C@@H]1CS1)[C@H]1CCC[C@H](C)C1

conformer,shape,ΔE (kcal/mol)
1,C1-C2-N3-C4 177°; C2-N3-C4-O5 -64°; N3-C4-O5-C6 -29°; N3-C4-C11-C12 -71°; C4 on C11 equatorial; C16 on C15 axial,0.00
2,C1-C2-N3-C4 -178°; C2-N3-C4-O5 -62°; N3-C4-O5-C6 124°; N3-C4-C11-C12 60°; C4 on C11 equatorial; C16 on C15 axial,1.33
3,C1-C2-N3-C4 180°; C2-N3-C4-O5 -78°; N3-C4-O5-C6 -65°; N3-C4-C11-C12 168°; C4 on C11 equatorial; C16 on C15 axial,3.28
4,C1-C2-N3-C4 -177°; C2-N3-C4-O5 -57°; N3-C4-O5-C6 -59°; N3-C4-C11-C12 177°,3.78
5,C1-C2-N3-C4 82°; C2-N3-C4-O5 -65°; N3-C4-O5-C6 -56°; N3-C4-C11-C12 168°,4.14

## CC(C)[C@H]1NCN[C@H]2CCNCC[C@H](S(=O)(=O)CP(C)C)[C@H]21

conformer,shape,ΔE (kcal/mol)
1,C1-C2-C4-N5 62°; C13-C14-S15-O16 -52°; C14-S15-C18-P19 168°; S15-C18-P19-C20 33°; C2 on C4 equatorial; C9 on C8 equatorial; C14 on C22 axial; hydrogen bond N5-H···O17 2.03 Å,0.00
2,C1-C2-C4-N5 176°; C13-C14-S15-O16 -175°; C14-S15-C18-P19 -169°; S15-C18-P19-C20 -33°; C2 on C4 axial; C9 on C8 axial; C14 on C22 equatorial,0.50
3,C1-C2-C4-N5 62°; C13-C14-S15-O16 -50°; C14-S15-C18-P19 -171°; S15-C18-P19-C20 -171°; C2 on C4 equatorial; C9 on C8 equatorial; C14 on C22 axial; hydrogen bond N5-H···O17 2.02 Å,0.58
4,C1-C2-C4-N5 179°; C13-C14-S15-O16 62°; C14-S15-C18-P19 95°; S15-C18-P19-C20 179°; C2 on C4 equatorial; C9 on C8 equatorial; C14 on C22 axial; hydrogen bond N5-H···O17 1.94 Å,0.90
5,C1-C2-C4-N5 174°; C13-C14-S15-O16 -172°; C14-S15-C18-P19 -171°; S15-C18-P19-C20 -172°; C2 on C4 axial; C9 on C8 axial; C14 on C22 equatorial,1.84

## COC(=O)c1ccc(SC)nn1

conformer,shape,ΔE (kcal/mol)
1,C1-O2-C3-O4 0°; O2-C3-C5-C6 180°; C7-C8-S9-C10 180°,0.00
2,C1-O2-C3-O4 0°; O2-C3-C5-C6 0°; C7-C8-S9-C10 179°,1.72